## Conformers of CS(=O)(=O)CCCCS(C)(=O)=O (calculated, isolated molecules, atoms numbered as in the SMILES, hydrogens last, ±0.1 kcal/mol)

| conformer | shape | relative energy (kcal/mol) |
| --- | --- | --- |
| 1 | C1-S2-C5-C6 -62°; S2-C5-C6-C7 -74°; C5-C6-C7-C8 159°; C6-C7-C8-S9 -75°; C7-C8-S9-C10 -61° | 0.00 |
| 2 | C1-S2-C5-C6 167°; S2-C5-C6-C7 58°; C5-C6-C7-C8 50°; C6-C7-C8-S9 58°; C7-C8-S9-C10 167° | 0.40 |
| 3 | C1-S2-C5-C6 166°; S2-C5-C6-C7 56°; C5-C6-C7-C8 56°; C6-C7-C8-S9 179°; C7-C8-S9-C10 68° | 1.39 |
| 4 | C1-S2-C5-C6 165°; S2-C5-C6-C7 -74°; C5-C6-C7-C8 -63°; C6-C7-C8-S9 95°; C7-C8-S9-C10 50° | 1.39 |
| 5 | C1-S2-C5-C6 -56°; S2-C5-C6-C7 -57°; C5-C6-C7-C8 -49°; C6-C7-C8-S9 -60°; C7-C8-S9-C10 -170° | 1.42 |